**Conformers, calculated (gas phase, atoms numbered as in the SMILES, hydrogens last, machine-learned potential, ±0.4 kJ/mol)**

NCCC(=O)N[C@@H]1CN[C@@H]2CCCNCC[C@H]2C1:

| conformer | shape | relative energy (kJ/mol) |
| --- | --- | --- |
| 1 | H19-N1-C2-C3 -170°; N1-C2-C3-C4 -62°; C2-C3-C4-O5 -17°; C3-C4-N6-C7 -176°; C4-N6-C7-C8 -162°; N6 on C7 axial; C11 on C10 equatorial; C16 on C17 equatorial | 0.0 |
| 2 | H19-N1-C2-C3 -176°; N1-C2-C3-C4 -177°; C2-C3-C4-O5 58°; C3-C4-N6-C7 -177°; C4-N6-C7-C8 -160°; N6 on C7 axial; C11 on C10 equatorial; C16 on C17 equatorial | 9.0 |
| 3 | H19-N1-C2-C3 -56°; N1-C2-C3-C4 -53°; C2-C3-C4-O5 138°; C3-C4-N6-C7 165°; C4-N6-C7-C8 -62°; N6 on C7 axial; C11 on C10 equatorial; C16 on C17 equatorial | 16.7 |
| 4 | H19-N1-C2-C3 -59°; N1-C2-C3-C4 -56°; C2-C3-C4-O5 101°; C3-C4-N6-C7 -9°; C4-N6-C7-C8 -125°; N6 on C7 axial; C11 on C10 equatorial; C16 on C17 equatorial | 31.2 |
| 5 | H19-N1-C2-C3 63°; N1-C2-C3-C4 -62°; C2-C3-C4-O5 -21°; C3-C4-N6-C7 180°; C4-N6-C7-C8 -76°; N6 on C7 axial; C11 on C10 equatorial; C16 on C17 equatorial | 33.0 |

COc1ncc2cccc(S(C)(=O)=O)c2c1C:

| conformer | shape | relative energy (kJ/mol) |
| --- | --- | --- |
| 1 | C1-O2-C3-N4 -1°; C9-C10-S11-C12 -120° | 0.0 |
| 2 | C1-O2-C3-N4 2°; C9-C10-S11-C12 118° | 1.9 |
| 3 | C1-O2-C3-N4 1°; C9-C10-S11-C12 98° | 3.1 |
| 4 | C1-O2-C3-N4 0°; C9-C10-S11-C12 -19° | 4.1 |

c1ccc2c(c1)CCCC[C@@H]1CCCC[C@@]21S[C@@H]1COCCCS1:

| conformer | shape | relative energy (kJ/mol) |
| --- | --- | --- |
| 1 | C15-C16-S17-C18 157°; C16-S17-C18-C19 -126°; C10 on C11 equatorial; S17 on C16 axial; C4 on C16 equatorial | 0.0 |
| 2 | C15-C16-S17-C18 20°; C16-S17-C18-C19 -127°; C10 on C11 equatorial; S17 on C16 axial; C4 on C16 equatorial | 10.9 |
| 3 | C15-C16-S17-C18 68°; C16-S17-C18-C19 -108°; C10 on C11 equatorial; S17 on C16 axial; C4 on C16 equatorial | 12.7 |
| 4 | C15-C16-S17-C18 63°; C16-S17-C18-C19 47°; C10 on C11 equatorial; S17 on C16 axial; C4 on C16 equatorial | 24.2 |

c1ccc2c(c1)CCCC[C@@H]1CCCC[C@@]21S[C@H]1COCCCS1:

| conformer | shape | relative energy (kJ/mol) |
| --- | --- | --- |
| 1 | C15-C16-S17-C18 144°; C16-S17-C18-C19 116°; C10 on C11 equatorial; S17 on C16 axial; C4 on C16 equatorial | 0.0 |
| 2 | C15-C16-S17-C18 24°; C16-S17-C18-C19 123°; C10 on C11 equatorial; S17 on C16 axial; C4 on C16 equatorial | 7.1 |
| 3 | C15-C16-S17-C18 154°; C16-S17-C18-C19 117°; C10 on C11 equatorial; S17 on C16 axial; C4 on C16 equatorial | 19.3 |
| 4 | C15-C16-S17-C18 164°; C16-S17-C18-C19 109° | 21.5 |

N#C[C@@H]1CCN(Br)C1:

| conformer | shape | relative energy (kJ/mol) |
| --- | --- | --- |
| 1 | differs in other angles | 0.0 |
| 2 | differs in other angles | 1.4 |
| 3 | differs in other angles | 3.9 |
| 4 | differs in other angles | 5.0 |

C#CCC[C@@H](Br)Oc1ccccc1:

| conformer | shape | relative energy (kJ/mol) |
| --- | --- | --- |
| 1 | C2-C3-C4-C5 -59°; C3-C4-C5-Br6 178°; C4-C5-O7-C8 162°; C5-O7-C8-C9 8° | 0.0 |
| 2 | C2-C3-C4-C5 59°; C3-C4-C5-Br6 65°; C4-C5-O7-C8 164°; C5-O7-C8-C9 -176° | 0.7 |
| 3 | C2-C3-C4-C5 -177°; C3-C4-C5-Br6 -66°; C4-C5-O7-C8 161°; C5-O7-C8-C9 7° | 3.3 |
| 4 | C2-C3-C4-C5 -178°; C3-C4-C5-Br6 176°; C4-C5-O7-C8 162°; C5-O7-C8-C9 6° | 4.0 |
| 5 | C2-C3-C4-C5 175°; C3-C4-C5-Br6 64°; C4-C5-O7-C8 162°; C5-O7-C8-C9 -174° | 5.3 |